# Computed isomers (gas phase, 298.15 K, machine-learned potential, ±1.2 kJ/mol)

## C11H12O3

| isomer | enthalpy above the lowest of these (kJ/mol) |
| --- | --- |
| COc1ccc(CC(=O)/C=C/O)cc1 | 34.2 |
| COc1ccc(CC(=O)/C=C\O)cc1 | 0.0 |

## C13H19FN2O5S

| isomer | enthalpy above the lowest of these (kJ/mol) |
| --- | --- |
| O=C(N[C@H]1[C@H](F)[C@@H](O)[C@H]2CCCS[C@H]21)[C@@H]1COC[C@H]1[N+](=O)[O-] | 13.3 |
| O=C(N[C@H]1[C@H](F)[C@H](O)[C@H]2CCCS[C@@H]21)[C@@H]1COC[C@@H]1[N+](=O)[O-] | 10.1 |
| O=C(N[C@H]1[C@H](F)[C@@H](O)[C@H]2CCCS[C@H]21)[C@H]1COC[C@@H]1[N+](=O)[O-] | 3.5 |
| O=C(N[C@H]1[C@H](F)[C@H](O)[C@@H]2CCCS[C@@H]21)[C@@H]1COC[C@H]1[N+](=O)[O-] | 0.0 |